Calculated proton affinities (gas phase, 298.15 K, from a machine-learned potential, ±0.03 eV)

C#Cc1nc(OC(C)=O)cc(N(C)C)n1

ion formed	atom	proton affinity (eV)
C#Cc1nc(N(C)C)cc(OC(C)=O)[nH+]1	N	10.163
C#Cc1nc(OC(C)=O)cc(N(C)C)[nH+]1	N	9.875
C#Cc1nc(OC(C)=O)cc([NH+](C)C)n1	N	9.303

C#Cc1nc(OC)cc(C(C)=O)n1

ion formed	atom	proton affinity (eV)
C#Cc1nc(OC)cc(C(C)=O)[nH+]1	N	9.666
C#Cc1nc(C(C)=O)cc(OC)[nH+]1	N	9.283
C#Cc1nc(OC)cc(C(C)=[OH+])n1	O	8.919
C#Cc1nc([OH+]C)cc(C(C)=O)n1	O	7.640